## Electron affinities of radicals (computed, isolated molecules, 298.15 K, ±0.03 eV)

radical: anion | electron affinity (eV)
[O]CCC1SCOC2CCC21: [O-]CCC1SCOC2CCC21 | 2.226
CCNC([S])n1c(OC(N)Br)nnc1C(C)=O: CCNC([S-])n1c(OC(N)Br)nnc1C(C)=O | 3.226